Geometry and vibrations, calculated (gas phase, Å, at the energy minimum)

**Cc1ccc([C@H]2C=CC3=CC=C[C@H]32)cc1, C15H14**

29
Cc1ccc([C@H]2C=CC3=CC=C[C@H]32)cc1
C -0.3376 0.0713 0.8618
H -2.8126 -2.1984 3.1382
H 0.4960 0.6378 1.2555
C 0.0406 1.1662 -1.3932
C -2.1052 -1.5528 1.2125
H -0.4657 1.1621 -2.3597
H -3.3267 -1.9372 -0.5062
C -2.4848 -1.3800 -0.1153
H 1.6293 3.7630 0.1824
H -0.7196 3.2366 -0.7944
C 3.2146 1.0418 0.0823
H -2.1083 -0.3847 -1.9774
C -0.7144 0.2343 -0.4725
H 1.8539 1.1266 -2.5418
C 1.5449 0.8031 -1.5392
C 3.2023 -0.3415 -0.4066
H 3.9007 -1.1023 -0.0904
C -1.7971 -0.5006 -0.9467
H -3.8522 -2.6659 1.7907
H -0.7137 -0.9230 2.7183
C 0.1356 2.5764 -0.8319
C -1.0222 -0.8105 1.6865
H 1.9741 -1.4324 -1.8252
H 3.8541 1.4127 0.8686
C 2.2166 1.7053 -0.5428
H -2.3328 -3.5087 2.0678
C 1.3575 2.8565 -0.3370
C 2.1904 -0.5234 -1.2861
C -2.8177 -2.5323 2.1021

Harmonic vibrations (cm^-1): 13, 27, 63, 87, 150, 188, 247, 273, 340, 365, 396, 413, 445, 515, 552, 575, 645, 654, 690, 702, 721, 731, 777, 817, 830, 846, 850, 853, 867, 888, 942, 951, 958, 980, 981, 984, 1006, 1009, 1040, 1064, 1073, 1110, 1118, 1132, 1164, 1205, 1218, 1229, 1238, 1244, 1275, 1303, 1324, 1334, 1358, 1367, 1385, 1417, 1446, 1497, 1502, 1547, 1554, 1585, 1623, 1646, 1664, 3001, 3037, 3059, 3103, 3126, 3163, 3168, 3180, 3189, 3195, 3202, 3218, 3221, 3230
Zero-point energy: 151.7 kcal/mol
Entropy at 298.15 K (vibrations below 60 cm^-1 counted as 60): 462.3 J/(mol K)
Rotational constants (GHz): 1.257, 0.410, 0.376

**Cc1ccc([C@H]2C=CC3=CC=C[C@@H]32)cc1, C15H14**

29
Cc1ccc([C@H]2C=CC3=CC=C[C@@H]32)cc1
H -1.0056 -1.6940 1.5369
C -3.2665 1.0646 -2.3018
C 2.5713 -0.8127 0.4240
C 0.2365 -0.2054 0.6251
H 4.4018 -2.5502 1.3244
C -0.5648 2.2144 0.7697
H 1.7501 1.0601 -0.2199
C 1.5406 0.0980 0.2324
H 0.0016 2.4654 1.6558
H -4.1135 0.8171 -2.9247
H 3.5773 -0.5540 0.1186
H -1.1054 4.1711 0.0253
C 3.4448 -3.0512 1.1898
C -1.3021 0.9426 -1.0929
H 3.5304 -3.6981 0.3156
C -1.1196 3.0974 -0.0838
C -2.3686 0.1794 -1.8110
C -1.8059 2.3565 -1.1271
H -0.3800 0.8799 -1.6853
H -3.5599 3.2933 -2.0218
C -0.0019 -1.4426 1.2172
H 3.2669 -3.6872 2.0550
C 2.3332 -2.0558 1.0115
H -2.3411 -0.8794 -2.0166
C -2.9389 2.4259 -1.8599
C -0.8802 0.7739 0.3940
H -1.7554 0.4538 0.9668
H 0.8233 -3.3084 1.8750
C 1.0317 -2.3543 1.4078

Harmonic vibrations (cm^-1): 21, 33, 60, 69, 164, 173, 227, 287, 316, 361, 405, 414, 439, 522, 554, 565, 632, 650, 663, 701, 727, 735, 759, 801, 828, 842, 853, 863, 882, 911, 944, 950, 962, 984, 985, 1002, 1009, 1017, 1040, 1065, 1077, 1111, 1128, 1131, 1173, 1201, 1204, 1226, 1231, 1243, 1267, 1303, 1323, 1332, 1353, 1370, 1384, 1417, 1445, 1497, 1502, 1548, 1555, 1584, 1623, 1646, 1666, 3002, 3033, 3038, 3104, 3127, 3160, 3164, 3178, 3181, 3193, 3202, 3219, 3222, 3229
Zero-point energy: 151.5 kcal/mol
Entropy at 298.15 K (vibrations below 60 cm^-1 counted as 60): 466.3 J/(mol K)
Rotational constants (GHz): 1.658, 0.322, 0.296

**F[C@H]1[C@H](/N=C/c2cc3ncsc3cn2)[C@@H]1OC(F)(F)F, C11H7F4N3OS**

27
F[C@H]1[C@H](/N=C/c2cc3ncsc3cn2)[C@@H]1OC(F)(F)F
H 2.7752 -0.8387 -1.5386
C 1.4202 -0.7587 -3.2880
C 1.1408 2.7029 -2.2730
N -3.5571 -0.1206 2.0815
F 1.3215 2.4516 -0.9775
H -0.0343 -1.6137 4.4911
F 2.2506 3.3130 -2.7049
N 0.4298 -1.2387 2.5237
C -4.0824 -0.2797 3.2516
C -0.0179 -0.8238 1.3176
C 1.7985 -0.4879 -1.8613
F 2.2544 -1.5112 -4.0537
F 0.1276 3.5347 -2.4062
H 2.8407 0.9133 -3.2414
S -3.0473 -0.8599 4.5226
O 0.8655 1.5963 -2.9893
H 2.0045 -1.1233 0.5845
C 1.0070 -0.8144 0.2628
C -1.3232 -0.4294 1.0627
C -0.4205 -1.2777 3.5377
H -1.6197 -0.1029 0.0774
C -1.7550 -0.9020 3.3808
H 0.3725 -0.9224 -3.4906
C -2.2188 -0.4708 2.1269
H -5.1201 -0.0715 3.4654
C 1.8533 0.6024 -2.9305
N 0.7341 -0.4668 -0.9312

Harmonic vibrations (cm^-1): 21, 23, 32, 53, 67, 101, 133, 175, 181, 203, 212, 266, 297, 329, 343, 373, 413, 422, 454, 457, 506, 516, 543, 547, 595, 625, 672, 680, 683, 722, 739, 769, 798, 826, 863, 870, 908, 920, 938, 953, 972, 1000, 1014, 1067, 1093, 1105, 1148, 1160, 1166, 1175, 1202, 1224, 1246, 1274, 1278, 1302, 1306, 1321, 1326, 1357, 1401, 1433, 1472, 1505, 1519, 1574, 1631, 1696, 3065, 3113, 3180, 3188, 3209, 3221, 3223
Zero-point energy: 110.6 kcal/mol
Entropy at 298.15 K (vibrations below 60 cm^-1 counted as 60): 553.9 J/(mol K)
Rotational constants (GHz): 0.574, 0.132, 0.119

**F[C@H]1[C@H](/N=C\c2cc3ncsc3cn2)[C@@H]1OC(F)(F)F, C11H7F4N3OS**

27
F[C@H]1[C@H](/N=C\c2cc3ncsc3cn2)[C@@H]1OC(F)(F)F
O 1.6864 -2.9041 -1.8254
C -1.6046 4.9308 1.6558
H 0.1380 -1.6820 0.9528
C -1.6159 1.9320 -0.1990
C -1.4346 2.9684 0.7147
H 2.1367 -2.8578 0.2289
N -0.7439 -1.5456 -1.0320
C -0.6010 2.7447 1.8188
H -0.4563 -4.1054 -0.8917
F 3.6736 -1.9433 -1.5507
C 2.5041 -1.9058 -2.2015
H -1.9127 5.9525 1.8199
F 0.1531 -4.3584 1.0517
F 1.9864 -0.6964 -1.9843
S -0.5293 4.1684 2.7878
C 0.1135 -3.6380 -0.1028
C -0.9605 0.7298 0.0366
H -2.2466 2.0681 -1.0656
N -1.9989 4.2283 0.6438
N -0.1572 0.5229 1.1075
H 0.6702 1.3010 2.8173
C 1.3138 -2.8721 -0.4715
C -1.1574 -0.3419 -0.9664
C 0.0475 -2.1417 -0.0194
F 2.7423 -2.0371 -3.4917
C 0.0191 1.5029 1.9764
H -1.7657 -0.0203 -1.8098

Harmonic vibrations (cm^-1): 4, 15, 34, 58, 78, 94, 133, 164, 181, 205, 216, 280, 299, 332, 358, 374, 425, 432, 452, 475, 485, 518, 542, 587, 618, 624, 667, 684, 702, 728, 757, 768, 804, 832, 860, 862, 896, 908, 939, 946, 948, 972, 1001, 1056, 1089, 1112, 1127, 1153, 1160, 1166, 1197, 1224, 1248, 1274, 1292, 1304, 1316, 1324, 1334, 1367, 1392, 1456, 1473, 1503, 1508, 1571, 1629, 1694, 3104, 3177, 3187, 3202, 3208, 3209, 3222
Zero-point energy: 110.8 kcal/mol
Entropy at 298.15 K (vibrations below 60 cm^-1 counted as 60): 551.3 J/(mol K)
Rotational constants (GHz): 0.591, 0.138, 0.129

**F[C@H]1[C@@H](/N=C/c2cc3ncsc3cn2)[C@H]1OC(F)(F)F, C11H7F4N3OS**

27
F[C@H]1[C@@H](/N=C/c2cc3ncsc3cn2)[C@H]1OC(F)(F)F
C 3.3136 0.3973 -1.4926
H -1.7794 2.2167 5.4355
F 3.9962 0.5881 -2.6296
C -2.7994 1.5999 2.1794
H 0.1331 -1.5368 -2.9196
C -1.9260 1.9345 4.4037
C 2.2549 -1.5113 -2.2433
H -4.3536 1.8483 0.6896
H -1.4947 -0.3857 -1.8668
C -1.5241 1.0700 2.4373
C -3.3734 1.4506 0.9167
C 0.7447 -1.5584 -2.0215
N 0.2459 -0.9346 -0.8582
C -0.8989 -0.3864 -0.9503
F 2.2094 1.1371 -1.5839
H 1.5411 -3.5995 -2.5215
H 0.1200 -0.0300 1.5491
F 4.0425 0.8431 -0.4902
S -3.4028 2.3747 3.5977
C 1.6090 -2.7819 -1.8194
O 3.0594 -0.9054 -1.2734
N -1.0482 1.2766 3.7206
C -1.5146 0.3027 0.1939
C -0.8607 0.4006 1.4136
N -2.7405 0.8139 -0.0568
H 2.6242 -1.4242 -3.2554
F 1.8225 -3.2000 -0.5546

Harmonic vibrations (cm^-1): 20, 24, 33, 52, 65, 107, 113, 170, 184, 202, 213, 241, 271, 325, 347, 415, 439, 448, 479, 508, 531, 541, 544, 576, 625, 647, 677, 692, 717, 719, 726, 760, 769, 799, 837, 862, 871, 907, 921, 938, 972, 990, 998, 1080, 1088, 1097, 1137, 1168, 1179, 1189, 1199, 1245, 1258, 1278, 1283, 1301, 1319, 1325, 1342, 1382, 1407, 1433, 1470, 1493, 1507, 1573, 1631, 1698, 3058, 3102, 3177, 3180, 3191, 3221, 3223
Zero-point energy: 110.8 kcal/mol
Entropy at 298.15 K (vibrations below 60 cm^-1 counted as 60): 552.7 J/(mol K)
Rotational constants (GHz): 0.599, 0.137, 0.128

**C=CCc1cc(C(=O)O)n[nH]1, C7H8N2O2**

19
C=CCc1cc(C(=O)O)n[nH]1
C 1.2550 1.0313 -1.2597
H -2.5622 -3.0579 1.6923
C -0.7231 -0.0969 1.6387
O 3.0812 2.4804 -1.6455
H 1.4640 0.8164 -3.5305
H -3.1837 -1.3174 1.6670
C -1.0900 -1.5515 1.6734
C 2.2625 1.7257 -2.0924
C -2.3441 -2.0004 1.6719
H 1.6371 1.6807 0.8370
C 1.0701 1.1005 0.1325
N 0.3776 0.2125 -1.8370
N -0.3690 -0.2349 -0.8230
H -0.0779 0.1524 2.4812
O 2.1898 1.4437 -3.4038
H -1.6261 0.5096 1.7323
H -1.0991 -0.9036 -0.9960
C 0.0041 0.2655 0.3829
H -0.2659 -2.2562 1.6785

Harmonic vibrations (cm^-1): 37, 71, 85, 135, 159, 212, 304, 338, 413, 438, 540, 579, 603, 631, 648, 691, 738, 785, 794, 845, 916, 951, 954, 999, 1026, 1040, 1110, 1128, 1196, 1230, 1238, 1308, 1320, 1328, 1369, 1443, 1458, 1477, 1492, 1523, 1610, 1694, 1838, 3045, 3096, 3144, 3159, 3240, 3281, 3653, 3720
Zero-point energy: 93.0 kcal/mol
Entropy at 298.15 K (vibrations below 60 cm^-1 counted as 60): 417.9 J/(mol K)
Rotational constants (GHz): 3.882, 0.514, 0.464